Bond lengths and angles, calculated (gas phase, atoms numbered as in the SMILES, hydrogens last):

O=C(C[C@H]1CO1)O/N=C/c1ccc([N+](=O)[O-])cc1:

| bond | length (Å) |
| --- | --- |
| O1=C2 | 1.192 |
| C2-C3 | 1.505 |
| C3-C4 | 1.499 |
| C4-C5 | 1.457 |
| C5-O6 | 1.434 |
| C2-O7 | 1.374 |
| O7-N8 | 1.406 |
| N8=C9 | 1.277 |
| C9-C10 | 1.464 |
| C10:C11 | 1.395 |
| C11:C12 | 1.388 |
| C12:C13 | 1.384 |
| C13-N14 | 1.469 |
| N14=O15 | 1.222 |
| N14-O16 | 1.221 |
| C13:C17 | 1.389 |
| C17:C18 | 1.383 |
| O6-C4 | 1.427 |
| C18:C10 | 1.400 |

| angle | value (degrees) |
| --- | --- |
| O1-C2-C3 | 126.6 |
| O1-C2-O7 | 125.0 |
| C3-C2-O7 | 108.4 |
| C2-C3-C4 | 111.4 |
| C3-C4-C5 | 120.9 |
| C3-C4-O6 | 114.9 |
| C5-C4-O6 | 59.6 |
| C4-C5-O6 | 59.1 |
| C5-O6-C4 | 61.2 |
| C2-O7-N8 | 112.4 |
| O7-N8-C9 | 108.9 |
| N8-C9-C10 | 119.7 |
| C9-C10-C11 | 118.7 |
| C9-C10-C18 | 121.5 |

CCCC(=O)OCBr:

| bond | length (Å) |
| --- | --- |
| C1-C2 | 1.522 |
| C2-C3 | 1.521 |
| C3-C4 | 1.502 |
| C4=O5 | 1.199 |
| C4-O6 | 1.367 |
| O6-C7 | 1.398 |
| C7-Br8 | 1.945 |

| angle | value (degrees) |
| --- | --- |
| C1-C2-C3 | 112.4 |
| C2-C3-C4 | 112.7 |
| C3-C4-O5 | 126.7 |
| C3-C4-O6 | 110.5 |
| O5-C4-O6 | 122.8 |
| C4-O6-C7 | 115.4 |
| O6-C7-Br8 | 111.3 |

Cn1nnc(/C=N/O)c1CN:

| bond | length (Å) |
| --- | --- |
| C1-N2 | 1.447 |
| N2:N3 | 1.343 |
| N3:N4 | 1.301 |
| N4:C5 | 1.363 |
| C5-C6 | 1.450 |
| C6=N7 | 1.278 |
| N7-O8 | 1.401 |
| C5:C9 | 1.381 |
| C9-C10 | 1.489 |
| C10-N11 | 1.468 |
| C9:N2 | 1.349 |

| angle | value (degrees) |
| --- | --- |
| C1-N2-N3 | 120.4 |
| C1-N2-C9 | 128.1 |
| N3-N2-C9 | 111.5 |
| N2-N3-N4 | 107.5 |
| N3-N4-C5 | 108.8 |
| N4-C5-C6 | 119.6 |
| N4-C5-C9 | 108.6 |
| C6-C5-C9 | 131.8 |
| C5-C6-N7 | 121.0 |
| C6-N7-O8 | 110.1 |
| C5-C9-C10 | 133.2 |
| C5-C9-N2 | 103.5 |
| C10-C9-N2 | 123.3 |
| C9-C10-N11 | 109.7 |